Electron affinities of radicals, computed (gas phase, 298.15 K, machine-learned potential, ±0.02 eV):

{"radical": "[NH]c1ccc(CC=CCCl)cc1", "anion": "[NH-]c1ccc(CC=CCCl)cc1", "electron_affinity_ev": 1.758}
{"radical": "[O]OC(=O)C=CCCc1ccccc1", "anion": "O=C(C=CCCc1ccccc1)O[O-]", "electron_affinity_ev": 2.431}
{"radical": "O=C(O)[CH]C=CC(=O)O", "anion": "O=C(O)C=C[CH-]C(=O)O", "electron_affinity_ev": 2.632}
{"radical": "[O]C(=O)C=CCC1CC1", "anion": "O=C([O-])C=CCC1CC1", "electron_affinity_ev": 3.413}
{"radical": "[O]C(=O)C=CCCc1ccccc1", "anion": "O=C([O-])C=CCCc1ccccc1", "electron_affinity_ev": 3.557}
{"radical": "[O]C(=O)C=CCBr", "anion": "O=C([O-])C=CCBr", "electron_affinity_ev": 3.747}
{"radical": "[O]C(=O)CC=CC(=O)O", "anion": "O=C(O)C=CCC(=O)[O-]", "electron_affinity_ev": 3.842}
{"radical": "[O]C(=O)C=CCC(=O)O", "anion": "O=C([O-])C=CCC(=O)O", "electron_affinity_ev": 4.438}